Bond strengths (computed, isolated molecules, 298.15 K, ±0.02 eV):

CC1=NCCO1

| bond | radicals formed | bond dissociation enthalpy (eV) |
| --- | --- | --- |
| C-C | methyl radical ([CH3]) + [C]1=NCCO1 | 4.753 |
| C-H | CC1=NC[CH]O1 + hydrogen atom ([H]) | 4.126 |
| C-H | [CH2]C1=NCCO1 + hydrogen atom ([H]) | 4.111 |
| C-H | CC1=N[CH]CO1 + hydrogen atom ([H]) | 3.805 |

CCC1=NCCO1

| bond | radicals formed | bond dissociation enthalpy (eV) |
| --- | --- | --- |
| C-C | ethyl radical ([CH2]C) + [C]1=NCCO1 | 4.683 |
| C-H | [CH2]CC1=NCCO1 + hydrogen atom ([H]) | 4.399 |
| C-H | CCC1=NC[CH]O1 + hydrogen atom ([H]) | 4.122 |
| C-H | C[CH]C1=NCCO1 + hydrogen atom ([H]) | 3.927 |
| C-H | CCC1=N[CH]CO1 + hydrogen atom ([H]) | 3.799 |
| C-C | methyl radical ([CH3]) + [CH2]C1=NCCO1 | 3.561 |

CN(C)C1=NCCO1

| bond | radicals formed | bond dissociation enthalpy (eV) |
| --- | --- | --- |
| C-N | C[N]C + [C]1=NCCO1 | 4.586 |
| C-H | CN(C)C1=NC[CH]O1 + hydrogen atom ([H]) | 4.134 |
| C-H | [CH2]N(C)C1=NCCO1 + hydrogen atom ([H]) | 4.055 |
| C-H | CN(C)C1=N[CH]CO1 + hydrogen atom ([H]) | 3.826 |
| C-N | methyl radical ([CH3]) + C[N]C1=NCCO1 | 3.433 |

CP(C)C1=NCCO1

| bond | radicals formed | bond dissociation enthalpy (eV) |
| --- | --- | --- |
| C-H | [CH2]P(C)C1=NCCO1 + hydrogen atom ([H]) | 4.263 |
| C-H | CP(C)C1=NC[CH]O1 + hydrogen atom ([H]) | 4.128 |
| C-P | C[P]C + [C]1=NCCO1 | 3.850 |
| C-H | CP(C)C1=N[CH]CO1 + hydrogen atom ([H]) | 3.752 |
| C-P | methyl radical ([CH3]) + C[P]C1=NCCO1 | 3.162 |

CS(=O)(=O)C1=NCCO1

| bond | radicals formed | bond dissociation enthalpy (eV) |
| --- | --- | --- |
| C-H | [CH2]S(=O)(=O)C1=NCCO1 + hydrogen atom ([H]) | 4.560 |
| C-H | CS(=O)(=O)C1=NC[CH]O1 + hydrogen atom ([H]) | 4.182 |
| C-H | CS(=O)(=O)C1=N[CH]CO1 + hydrogen atom ([H]) | 3.779 |
| C-S | C[S](=O)=O + [C]1=NCCO1 | 3.359 |
| C-S | methyl radical ([CH3]) + O=[S](=O)C1=NCCO1 | 3.278 |

CS(=O)C1=NCCO1

| bond | radicals formed | bond dissociation enthalpy (eV) |
| --- | --- | --- |
| C-H | [CH2]S(=O)C1=NCCO1 + hydrogen atom ([H]) | 4.456 |
| C-H | CS(=O)C1=NC[CH]O1 + hydrogen atom ([H]) | 4.164 |
| C-H | CS(=O)C1=N[CH]CO1 + hydrogen atom ([H]) | 3.756 |
| C-S | C[S]=O + [C]1=NCCO1 | 2.691 |
| C-S | methyl radical ([CH3]) + O=[S]C1=NCCO1 | 2.252 |

ClC1=NCCO1

| bond | radicals formed | bond dissociation enthalpy (eV) |
| --- | --- | --- |
| C-Cl | chlorine atom ([Cl]) + [C]1=NCCO1 | 4.199 |
| C-H | ClC1=NC[CH]O1 + hydrogen atom ([H]) | 4.168 |
| C-H | ClC1=N[CH]CO1 + hydrogen atom ([H]) | 3.828 |

FC(F)(F)C1=NCCO1

| bond | radicals formed | bond dissociation enthalpy (eV) |
| --- | --- | --- |
| C-F | fluorine atom ([F]) + F[C](F)C1=NCCO1 | 5.480 |
| C-C | F[C](F)F + [C]1=NCCO1 | 4.646 |
| C-H | FC(F)(F)C1=NC[CH]O1 + hydrogen atom ([H]) | 4.171 |
| C-H | FC(F)(F)C1=N[CH]CO1 + hydrogen atom ([H]) | 3.769 |